Calculated geometry and vibrations (gas phase, Å, at the energy minimum):

c1cc(CN[C@@H]2Cc3n[nH]nc3[C@H]3NCNC[C@@H]32)n[nH]1, C12H18N8

Harmonic vibrations (cm^-1): 9, 21, 41, 72, 91, 120, 165, 199, 237, 249, 254, 288, 334, 344, 372, 387, 436, 448, 472, 482, 496, 524, 540, 599, 649, 665, 678, 702, 708, 728, 760, 768, 805, 823, 853, 857, 867, 873, 924, 944, 946, 972, 986, 993, 1002, 1020, 1041, 1066, 1080, 1099, 1102, 1120, 1140, 1153, 1155, 1176, 1185, 1194, 1210, 1239, 1241, 1241, 1256, 1285, 1288, 1308, 1326, 1339, 1356, 1362, 1367, 1378, 1384, 1394, 1408, 1411, 1420, 1461, 1472, 1480, 1482, 1487, 1494, 1497, 1504, 1509, 1525, 1562, 1568, 1579, 2936, 2957, 2959, 3013, 3028, 3043, 3056, 3086, 3095, 3102, 3103, 3259, 3277, 3504, 3514, 3524, 3686, 3692
Zero-point energy: 849 kJ/mol
Entropy at 298.15 K (vibrations below 60 cm^-1 counted as 60): 534.4 J/(mol K)
Rotational constants (GHz): 0.558, 0.233, 0.176

38
C12H18N8
C 1.78 4.55 -0.39
C 0.49 4.21 -0.09
C 0.59 3.03 0.67
C -0.50 2.19 1.27
N -0.36 0.76 1.03
C -0.39 0.39 -0.38
C -1.84 0.38 -0.89
C -2.52 -0.86 -0.42
N -3.83 -1.11 -0.43
N -3.90 -2.34 0.07
N -2.76 -2.92 0.40
C -1.86 -1.99 0.09
C -0.39 -2.07 0.28
N 0.17 -3.35 -0.12
C 1.61 -3.36 0.17
N 2.32 -2.37 -0.61
C 1.77 -1.03 -0.39
C 0.25 -0.98 -0.59
N 1.86 2.66 0.82
N 2.56 3.60 0.17
H 2.20 5.37 -0.95
H -0.41 4.73 -0.38
H -1.47 2.53 0.89
H -0.52 2.34 2.35
H 0.53 0.48 1.43
H 0.17 1.12 -0.99
H -1.84 0.40 -1.98
H -2.38 1.26 -0.55
H -4.78 -2.81 0.17
H -0.16 -1.84 1.33
H -0.30 -4.10 0.38
H 2.00 -4.35 -0.06
H 1.81 -3.14 1.23
H 2.21 -2.60 -1.59
H 2.27 -0.33 -1.06
H 2.03 -0.73 0.63
H 0.06 -1.27 -1.63
H 3.56 3.54 0.15

CC(=O)c1nsc(F)c1C, C6H6FNOS

Harmonic vibrations (cm^-1): 46, 114, 117, 161, 180, 223, 265, 317, 325, 391, 472, 515, 535, 583, 610, 682, 712, 850, 856, 963, 1044, 1056, 1067, 1071, 1221, 1293, 1394, 1423, 1428, 1460, 1469, 1476, 1490, 1497, 1619, 1751, 3058, 3060, 3132, 3137, 3145, 3172
Zero-point energy: 295 kJ/mol
Entropy at 298.15 K (vibrations below 60 cm^-1 counted as 60): 411.7 J/(mol K)
Rotational constants (GHz): 1.966, 0.924, 0.633

16
C6H6FNOS
C 1.59 1.94 -1.01
C 0.62 1.26 -0.09
O 0.16 1.80 0.90
C 0.23 -0.14 -0.42
N 0.75 -0.69 -1.51
S 0.19 -2.22 -1.69
C -0.77 -2.14 -0.28
F -1.50 -3.17 0.11
C -0.67 -0.94 0.35
C -1.39 -0.57 1.60
H 1.80 2.94 -0.63
H 1.18 2.00 -2.01
H 2.51 1.36 -1.08
H -2.02 0.30 1.45
H -2.01 -1.40 1.93
H -0.69 -0.32 2.39

CSc1cccc(NCC(C)=O)c1, C10H13NOS

Harmonic vibrations (cm^-1): 36, 51, 57, 75, 107, 149, 175, 185, 221, 234, 258, 310, 350, 425, 442, 463, 488, 533, 585, 599, 629, 697, 701, 752, 776, 839, 854, 866, 883, 937, 976, 978, 987, 995, 1008, 1090, 1105, 1126, 1179, 1189, 1214, 1250, 1288, 1321, 1356, 1363, 1375, 1404, 1452, 1474, 1476, 1485, 1489, 1496, 1509, 1547, 1624, 1651, 1781, 2955, 3024, 3046, 3046, 3118, 3137, 3148, 3166, 3177, 3185, 3194, 3224, 3582
Zero-point energy: 556 kJ/mol
Entropy at 298.15 K (vibrations below 60 cm^-1 counted as 60): 494.1 J/(mol K)
Rotational constants (GHz): 1.502, 0.300, 0.253

26
C10H13NOS
C 3.59 -0.67 -3.11
S 3.05 -0.54 -1.40
C 1.35 -0.10 -1.57
C 0.71 0.09 -2.78
C -0.64 0.44 -2.78
C -1.34 0.60 -1.61
C -0.70 0.41 -0.37
N -1.40 0.61 0.80
C -0.91 0.11 2.05
C -2.04 0.05 3.06
C -1.63 -0.20 4.49
O -3.19 0.21 2.73
C 0.65 0.06 -0.37
H 3.50 0.28 -3.62
H 3.04 -1.44 -3.64
H 4.64 -0.95 -3.06
H 1.23 -0.03 -3.72
H -1.15 0.59 -3.73
H -2.39 0.88 -1.62
H -2.41 0.57 0.73
H -0.11 0.73 2.45
H -0.51 -0.91 1.97
H -2.49 -0.52 5.07
H -0.83 -0.94 4.54
H -1.24 0.73 4.91
H 1.18 -0.08 0.57

NCCN(C=O)C[SiH3], C4H12N2OSi

Harmonic vibrations (cm^-1): 44, 59, 71, 119, 145, 195, 255, 295, 311, 382, 413, 493, 499, 590, 651, 761, 826, 856, 887, 908, 935, 936, 959, 971, 1021, 1086, 1112, 1165, 1190, 1241, 1287, 1315, 1346, 1400, 1419, 1430, 1438, 1476, 1487, 1514, 1659, 1733, 2241, 2252, 2284, 2988, 3006, 3041, 3053, 3083, 3107, 3113, 3508, 3595
Zero-point energy: 432 kJ/mol
Entropy at 298.15 K (vibrations below 60 cm^-1 counted as 60): 424.9 J/(mol K)
Rotational constants (GHz): 2.376, 1.060, 0.822

20
C4H12N2OSi
N -1.33 -1.40 1.90
C -1.66 -1.13 0.50
C -1.17 0.26 0.14
N 0.27 0.40 0.26
C 0.84 1.05 1.30
O 2.04 1.17 1.45
C 1.13 -0.18 -0.77
Si 1.50 1.06 -2.14
H -1.73 -2.28 2.19
H -0.33 -1.49 2.01
H -1.24 -1.86 -0.20
H -2.74 -1.15 0.39
H -1.47 0.51 -0.88
H -1.63 0.98 0.81
H 0.10 1.46 2.00
H 0.64 -1.07 -1.17
H 2.06 -0.49 -0.29
H 2.15 2.25 -1.57
H 0.22 1.47 -2.77
H 2.36 0.44 -3.16

O=C(O)/C=C\[C@@H](O)Cc1ccccc1, C11H12O3

Harmonic vibrations (cm^-1): 34, 37, 55, 84, 105, 147, 202, 247, 307, 350, 366, 391, 393, 414, 455, 514, 573, 592, 618, 628, 715, 716, 740, 766, 827, 838, 867, 877, 901, 939, 993, 1007, 1009, 1018, 1033, 1050, 1055, 1096, 1105, 1167, 1173, 1199, 1201, 1232, 1234, 1283, 1308, 1333, 1333, 1358, 1373, 1405, 1470, 1478, 1488, 1532, 1631, 1653, 1697, 1784, 3052, 3064, 3118, 3170, 3171, 3172, 3186, 3196, 3207, 3212, 3775, 3805
Zero-point energy: 553 kJ/mol
Entropy at 298.15 K (vibrations below 60 cm^-1 counted as 60): 475.8 J/(mol K)
Rotational constants (GHz): 1.483, 0.353, 0.301

26
C11H12O3
O -1.23 2.59 0.04
C -0.54 3.38 -0.57
O -0.82 4.70 -0.59
C 0.66 3.08 -1.36
C 1.08 1.83 -1.62
C 0.46 0.55 -1.16
O 0.90 -0.44 -2.08
C 0.90 0.21 0.27
C 0.25 -1.06 0.73
C 0.91 -2.28 0.66
C 0.28 -3.47 1.04
C -1.04 -3.44 1.48
C -1.72 -2.22 1.55
C -1.08 -1.04 1.17
H -1.61 4.82 -0.06
H 1.21 3.93 -1.74
H 1.98 1.70 -2.21
H -0.63 0.64 -1.18
H 0.55 -1.28 -1.78
H 0.61 1.04 0.92
H 1.98 0.11 0.29
H 1.94 -2.31 0.33
H 0.81 -4.40 0.98
H -1.53 -4.35 1.77
H -2.74 -2.19 1.90
H -1.60 -0.10 1.23

CC(=O)N[C@@H]1[C@@H](N)C[C@H]1OC(F)(F)F, C7H11F3N2O2

Harmonic vibrations (cm^-1): 26, 44, 57, 69, 78, 111, 142, 177, 230, 272, 299, 333, 350, 402, 412, 453, 472, 475, 528, 564, 627, 630, 660, 682, 696, 831, 860, 897, 922, 939, 996, 1014, 1048, 1061, 1086, 1100, 1153, 1169, 1177, 1193, 1200, 1245, 1258, 1271, 1285, 1298, 1316, 1328, 1386, 1405, 1420, 1447, 1478, 1496, 1500, 1547, 1669, 1742, 3031, 3057, 3073, 3080, 3094, 3134, 3157, 3162, 3495, 3580, 3634
Zero-point energy: 509 kJ/mol
Entropy at 298.15 K (vibrations below 60 cm^-1 counted as 60): 502.2 J/(mol K)
Rotational constants (GHz): 1.013, 0.430, 0.329

25
C7H11F3N2O2
C 0.54 -1.81 2.97
C 0.82 -0.70 1.99
O 1.67 0.15 2.19
N 0.06 -0.72 0.86
C 0.32 0.18 -0.24
C 0.38 1.71 0.03
N 1.62 2.42 0.19
C -0.35 1.91 -1.32
C -0.83 0.47 -1.19
O -0.87 -0.24 -2.44
C -1.57 -1.38 -2.42
F -1.43 -1.98 -3.58
F -2.87 -1.19 -2.19
F -1.14 -2.23 -1.46
H 0.63 -1.42 3.98
H 1.29 -2.59 2.84
H -0.45 -2.25 2.84
H -0.52 -1.52 0.68
H 1.21 -0.11 -0.81
H -0.28 1.95 0.86
H 2.23 2.24 -0.59
H 2.09 2.06 1.02
H -1.09 2.69 -1.40
H 0.37 1.99 -2.13
H -1.80 0.39 -0.69